**Calculated torsional energies of CSn1ccc(=O)cc1 (isolated molecules, the rest relaxed at each angle, atoms numbered as in the SMILES, hydrogens last, ±0.4 kJ/mol)**

| C1-S2-N3-C4 angle (degrees) | torsional energy (kJ/mol) |
| --- | --- |
| 0 | 35 |
| 15 | 33 |
| 30 | 26 |
| 45 | 16 |
| 60 | 6 |
| 75 | 1 |
| 90 | 0 |
| 105 | 2 |
| 120 | 6 |
| 135 | 13 |
| 150 | 21 |
| 165 | 30 |
| 180 | 35 |
| 195 | 30 |
| 210 | 21 |
| 225 | 13 |
| 240 | 6 |
| 255 | 2 |
| 270 | 0 |
| 285 | 1 |
| 300 | 6 |
| 315 | 16 |
| 330 | 26 |
| 345 | 33 |